Electron affinities of radicals, calculated (gas phase, 298.15 K, from a machine-learned potential, ±0.6 kcal/mol)

| radical | anion | electron affinity (kcal/mol) |
| --- | --- | --- |
| COc1ccc(C=C=C[CH]S(C)=O)cc1 | COc1ccc(C=C=C[CH-]S(C)=O)cc1 | 42.9 |
| [CH2]S(=O)CC=C=Cc1ccc(OC)cc1 | [CH2-]S(=O)CC=C=Cc1ccc(OC)cc1 | 46.3 |
| CP(C)C=C=CC[O] | CP(C)C=C=CC[O-] | 53.0 |
| [CH2]S(=O)(=O)C=C=CCC1CCC1 | [CH2-]S(=O)(=O)C=C=CCC1CCC1 | 55.2 |